## Conformers (calculated, gas phase, atoms numbered as in the SMILES, hydrogens last, from a machine-learned potential, ±0.1 kcal/mol)

### O=C1C[C@H](c2ccco2)N1

conformer: shape | energy above the lowest (kcal/mol)
1: C3-C4-C5-C6 134° | 0.00
2: C3-C4-C5-C6 -87° | 0.19
3: C3-C4-C5-C6 9° | 0.72

### O=C1C[C@H](c2cccs2)N1

1: C3-C4-C5-C6 111° | 0.00
2: C3-C4-C5-C6 -79° | 0.46
3: C3-C4-C5-C6 42° | 1.92

### O=C1N[C@H](B(O)O)[C@H]1C1CC1

1: N3-C4-B5-O6 -13°; C4-B5-O6-H14 2°; C4-B5-O7-H15 177°; C4-C8-C9-C10 72° | 0.00
2: N3-C4-B5-O6 170°; C4-B5-O6-H14 177°; C4-B5-O7-H15 2°; C4-C8-C9-C10 -94° | 0.70
3: N3-C4-B5-O6 -12°; C4-B5-O6-H14 2°; C4-B5-O7-H15 177°; C4-C8-C9-C10 32° | 0.92

### O=C1N[C@H](B(O)O)[C@@H]1C1CC1

1: N3-C4-B5-O6 176°; C4-B5-O6-H14 178°; C4-B5-O7-H15 -3°; C4-C8-C9-C10 -73° | 0.00
2: N3-C4-B5-O6 -12°; C4-B5-O6-H14 1°; C4-B5-O7-H15 178°; C4-C8-C9-C10 163° | 1.02
3: N3-C4-B5-O6 34°; C4-B5-O6-H14 179°; C4-B5-O7-H15 11°; C4-C8-C9-C10 164° | 2.10

### O=C1N[C@H](B(O)O)[C@@H]1CCO

1: N3-C4-B5-O6 172°; C4-B5-O6-H14 178°; C4-B5-O7-H15 1°; C4-C8-C9-C10 -147°; C8-C9-C10-O11 -44°; hydrogen bond O11-H···O1 2.12 Å | 0.00
2: N3-C4-B5-O6 170°; C4-B5-O6-H14 179°; C4-B5-O7-H15 1°; C4-C8-C9-C10 82°; C8-C9-C10-O11 63° | 1.50
3: N3-C4-B5-O6 -42°; C4-B5-O6-H14 178°; C4-B5-O7-H15 9°; C4-C8-C9-C10 79°; C8-C9-C10-O11 -58° | 2.75

### O=C1N[C@H](B(O)O)[C@@H]1CO

1: N3-C4-B5-O6 -146°; C4-B5-O6-H13 10°; C4-B5-O7-H14 178°; C4-C8-C9-O10 73°; C8-C9-O10-H18 170°; hydrogen bond O6-H···O10 1.86 Å | 0.00
2: N3-C4-B5-O6 -173°; C4-B5-O6-H13 179°; C4-B5-O7-H14 -12°; C4-C8-C9-O10 -46°; C8-C9-O10-H18 -75° | 1.28
3: N3-C4-B5-O6 -174°; C4-B5-O6-H13 6°; C4-B5-O7-H14 178°; C4-C8-C9-O10 -44°; C8-C9-O10-H18 -72° | 1.87